## Geometry and vibrations of NC(=O)[C@H]1C[C@H]1C(F)F, C5H7F2NO (computed, isolated molecules, Å, at the energy minimum)

16
NC(=O)[C@H]1C[C@H]1C(F)F
N -0.0903 -1.7118 1.8814
C 0.0727 -0.4929 1.3031
O 0.8775 0.3218 1.7177
C -0.8282 -0.2240 0.1434
C -1.0619 1.2131 -0.2345
C -0.2404 0.3500 -1.1296
C 1.2254 0.5882 -1.2496
F 1.8576 -0.5811 -1.5572
F 1.4531 1.4364 -2.2910
H -0.6131 -2.4319 1.4217
H 0.5727 -1.9770 2.5870
H -1.6441 -0.9177 0.0027
H -2.0493 1.4962 -0.5613
H -0.5292 1.9311 0.3718
H -0.6861 0.0007 -2.0502
H 1.6836 0.9988 -0.3553

Frequencies (harmonic, cm-1): 49, 64, 139, 187, 262, 301, 341, 386, 419, 508, 570, 593, 640, 762, 807, 855, 877, 976, 1007, 1079, 1080, 1095, 1122, 1132, 1133, 1202, 1232, 1301, 1341, 1400, 1457, 1469, 1516, 1631, 1760, 3154, 3154, 3180, 3189, 3255, 3606, 3743
Zero-point energy: 77.2 kcal/mol
Entropy at 298.15 K (vibrations below 60 cm^-1 counted as 60): 390.2 J/(mol K)
Rotational constants (GHz): 2.722, 1.120, 0.979